Geometry, computed (isolated molecules, Å, at the energy minimum)

47
C19H24N2O2
H -3.449 1.194 -0.949
H 1.213 3.007 1.560
O -2.047 -0.270 -2.643
H 2.098 0.820 -0.345
C 1.633 -6.245 -1.233
H -2.526 -0.878 0.119
H 1.982 1.264 3.116
N -0.355 0.061 -1.148
C 1.786 1.848 -0.143
H 4.234 1.714 3.052
O -1.327 -2.880 -2.957
C 0.954 -5.306 -1.565
H -2.647 1.533 1.974
H -1.240 -4.866 -3.519
C -1.097 -0.680 -1.997
C -0.665 -2.101 -2.071
C -0.610 1.461 -0.853
C 1.357 1.939 1.319
H -1.152 2.766 0.701
C -0.814 -4.124 -2.870
C 0.277 -2.845 -1.405
C 1.901 -1.952 0.455
C 3.604 2.120 2.264
H -0.290 1.384 2.586
C 1.169 -2.397 -0.398
H -4.524 1.402 0.430
C -2.451 1.123 0.977
H 4.155 2.043 1.329
H 2.230 -7.076 -0.947
H 3.430 3.185 2.469
C -3.536 1.646 0.040
H 0.389 -0.403 -0.652
H -3.509 -0.658 1.554
H -1.765 -0.822 1.713
N 2.373 1.343 2.185
H 0.439 3.325 -0.954
H -3.478 2.730 -0.072
H 0.207 0.143 1.454
C -1.066 1.676 0.598
H 2.662 2.474 -0.317
C 0.034 1.218 1.554
C 0.668 2.266 -1.095
H 0.988 2.137 -2.129
H -1.386 1.780 -1.546
C -2.555 -0.397 1.095
H 2.525 -1.520 1.202
C 0.176 -4.181 -1.937
SMILES: C#Cc1coc(C(=O)N[C@@H]2CC[C@H](NC)C[C@@H]2C(C)C)c1C#C